Conformers (calculated, isolated molecules, atoms numbered as in the SMILES, hydrogens last, from a machine-learned potential, ±0.1 kcal/mol):

**CN(C)C/C=C\C(=O)CBr**

conformer	shape	ΔE (kcal/mol)
1	C1-N2-C4-C5 -168°; N2-C4-C5-C6 -161°; C5-C6-C7-O8 -13°; C6-C7-C9-Br10 -61°	0.00
2	C1-N2-C4-C5 167°; N2-C4-C5-C6 165°; C5-C6-C7-O8 10°; C6-C7-C9-Br10 60°	0.01
3	C1-N2-C4-C5 -168°; N2-C4-C5-C6 -163°; C5-C6-C7-O8 -11°; C6-C7-C9-Br10 67°	0.14
4	C1-N2-C4-C5 -167°; N2-C4-C5-C6 -174°; C5-C6-C7-O8 -4°; C6-C7-C9-Br10 64°	0.17
5	C1-N2-C4-C5 -167°; N2-C4-C5-C6 -122°; C5-C6-C7-O8 18°; C6-C7-C9-Br10 61°	1.12

**CC(=O)O[C@@H](C)CCCc1ccccc1**

conformer	shape	ΔE (kcal/mol)
1	C1-C2-O4-C5 177°; C2-O4-C5-C6 135°; O4-C5-C7-C8 63°; C5-C7-C8-C9 70°; C7-C8-C9-C10 -176°	0.00
2	C1-C2-O4-C5 -179°; C2-O4-C5-C6 85°; O4-C5-C7-C8 59°; C5-C7-C8-C9 59°; C7-C8-C9-C10 175°	0.81
3	C1-C2-O4-C5 -179°; C2-O4-C5-C6 84°; O4-C5-C7-C8 179°; C5-C7-C8-C9 -59°; C7-C8-C9-C10 -57°	1.00
4	C1-C2-O4-C5 178°; C2-O4-C5-C6 155°; O4-C5-C7-C8 175°; C5-C7-C8-C9 -176°; C7-C8-C9-C10 -180°	1.09
5	C1-C2-O4-C5 -179°; C2-O4-C5-C6 81°; O4-C5-C7-C8 176°; C5-C7-C8-C9 -176°; C7-C8-C9-C10 64°	1.20

**CS(=O)(=O)[C@@H]1CN[C@@H](OC(F)(F)F)SC1**

conformer	shape	ΔE (kcal/mol)
1	C1-S2-C5-C6 -69°; N7-C8-O9-C10 -104°; C8-O9-C10-F11 57°; S2 on C5 equatorial; O9 on C8 equatorial	0.00
2	C1-S2-C5-C6 61°; N7-C8-O9-C10 -104°; C8-O9-C10-F11 -63°; S2 on C5 equatorial; O9 on C8 equatorial	0.50
3	C1-S2-C5-C6 61°; N7-C8-O9-C10 -143°; C8-O9-C10-F11 64°	0.66
4	C1-S2-C5-C6 -165°; N7-C8-O9-C10 -141°; C8-O9-C10-F11 -175°	1.25
5	C1-S2-C5-C6 -171°; N7-C8-O9-C10 -131°; C8-O9-C10-F11 60°; S2 on C5 equatorial; O9 on C8 equatorial	2.63

**CN(c1cnnc(N)c1)c1nn[nH]c1P(C)C**

conformer	shape	ΔE (kcal/mol)
1	C1-N2-C3-C4 -170°; N6-C7-N8-H22 150°; C1-N2-C10-N11 71°; N13-C14-P15-C16 129°	0.00
2	C1-N2-C3-C4 -18°; N6-C7-N8-H22 17°; C1-N2-C10-N11 -72°; N13-C14-P15-C16 -129°	0.02
3	C1-N2-C3-C4 -19°; N6-C7-N8-H22 -152°; C1-N2-C10-N11 -70°; N13-C14-P15-C16 130°	0.50

**NNc1sncc1C(=O)OC(=O)Nc1cncnc1**

conformer	shape	ΔE (kcal/mol)
1	H20-N1-N2-C3 -126°; N1-N2-C3-S4 5°; C6-C7-C8-O9 -179°; C7-C8-O10-C11 179°; C8-O10-C11-O12 -180°; hydrogen bond N2-H···O9 2.10 Å; hydrogen bond N13-H···O9 1.80 Å	0.00
2	H20-N1-N2-C3 122°; N1-N2-C3-S4 -2°; C6-C7-C8-O9 0°; C7-C8-O10-C11 179°; C8-O10-C11-O12 180°; hydrogen bond N13-H···O9 1.80 Å	0.09
3	H20-N1-N2-C3 62°; N1-N2-C3-S4 -2°; C6-C7-C8-O9 180°; C7-C8-O10-C11 -179°; C8-O10-C11-O12 178°; hydrogen bond N2-H···O9 2.12 Å; hydrogen bond N13-H···O9 1.80 Å	0.68
4	H20-N1-N2-C3 -130°; N1-N2-C3-S4 8°; C6-C7-C8-O9 -179°; C7-C8-O10-C11 -155°; C8-O10-C11-O12 41°; hydrogen bond N2-H···O9 2.09 Å	2.00
5	H20-N1-N2-C3 66°; N1-N2-C3-S4 -6°; C6-C7-C8-O9 178°; C7-C8-O10-C11 155°; C8-O10-C11-O12 -44°; hydrogen bond N2-H···O9 2.12 Å	2.93

**C#CCOC(=S)Cc1cccs1**

conformer	shape	ΔE (kcal/mol)
1	C2-C3-O4-C5 178°; C3-O4-C5-S6 2°; O4-C5-C7-C8 78°; C5-C7-C8-C9 103°	0.00
2	C2-C3-O4-C5 180°; C3-O4-C5-S6 2°; O4-C5-C7-C8 78°; C5-C7-C8-C9 -96°	0.07
3	C2-C3-O4-C5 -179°; C3-O4-C5-S6 -2°; O4-C5-C7-C8 -75°; C5-C7-C8-C9 90°	0.09
4	C2-C3-O4-C5 -179°; C3-O4-C5-S6 -2°; O4-C5-C7-C8 -76°; C5-C7-C8-C9 81°	0.15